Calculated bond lengths and angles (isolated molecules, atoms numbered as in the SMILES, hydrogens last)

**CCO[C@@H]1CC[C@@H]2CSCCC[C@H]21**

{"bond": "C1-C2", "length_angstrom": 1.509}
{"bond": "C2-O3", "length_angstrom": 1.414}
{"bond": "O3-C4", "length_angstrom": 1.411}
{"bond": "C4-C5", "length_angstrom": 1.539}
{"bond": "C5-C6", "length_angstrom": 1.543}
{"bond": "C6-C7", "length_angstrom": 1.537}
{"bond": "C7-C8", "length_angstrom": 1.517}
{"bond": "C8-S9", "length_angstrom": 1.808}
{"bond": "S9-C10", "length_angstrom": 1.810}
{"bond": "C10-C11", "length_angstrom": 1.527}
{"bond": "C11-C12", "length_angstrom": 1.528}
{"bond": "C12-C13", "length_angstrom": 1.525}
{"bond": "C13-C4", "length_angstrom": 1.523}
{"bond": "C13-C7", "length_angstrom": 1.532}

{"angle": "C1-C2-O3", "value_degrees": 108.2}
{"angle": "C2-O3-C4", "value_degrees": 112.8}
{"angle": "O3-C4-C5", "value_degrees": 114.3}
{"angle": "O3-C4-C13", "value_degrees": 109.5}
{"angle": "C5-C4-C13", "value_degrees": 105.5}
{"angle": "C4-C5-C6", "value_degrees": 105.3}
{"angle": "C5-C6-C7", "value_degrees": 105.7}
{"angle": "C6-C7-C8", "value_degrees": 112.1}
{"angle": "C6-C7-C13", "value_degrees": 103.5}
{"angle": "C8-C7-C13", "value_degrees": 116.6}
{"angle": "C7-C8-S9", "value_degrees": 115.9}
{"angle": "C8-S9-C10", "value_degrees": 98.7}
{"angle": "S9-C10-C11", "value_degrees": 115.9}
{"angle": "C10-C11-C12", "value_degrees": 115.6}

**CCO[C@@H]1CC[C@H]2CSCCC[C@@H]21**

{"bond": "C1-C2", "length_angstrom": 1.509}
{"bond": "C2-O3", "length_angstrom": 1.412}
{"bond": "O3-C4", "length_angstrom": 1.420}
{"bond": "C4-C5", "length_angstrom": 1.531}
{"bond": "C5-C6", "length_angstrom": 1.546}
{"bond": "C6-C7", "length_angstrom": 1.541}
{"bond": "C7-C8", "length_angstrom": 1.518}
{"bond": "C8-S9", "length_angstrom": 1.809}
{"bond": "S9-C10", "length_angstrom": 1.809}
{"bond": "C10-C11", "length_angstrom": 1.528}
{"bond": "C11-C12", "length_angstrom": 1.528}
{"bond": "C12-C13", "length_angstrom": 1.527}
{"bond": "C13-C4", "length_angstrom": 1.526}
{"bond": "C13-C7", "length_angstrom": 1.536}

{"angle": "C1-C2-O3", "value_degrees": 108.3}
{"angle": "C2-O3-C4", "value_degrees": 113.0}
{"angle": "O3-C4-C5", "value_degrees": 111.3}
{"angle": "O3-C4-C13", "value_degrees": 107.5}
{"angle": "C5-C4-C13", "value_degrees": 104.0}
{"angle": "C4-C5-C6", "value_degrees": 105.2}
{"angle": "C5-C6-C7", "value_degrees": 106.1}
{"angle": "C6-C7-C8", "value_degrees": 112.0}
{"angle": "C6-C7-C13", "value_degrees": 103.9}
{"angle": "C8-C7-C13", "value_degrees": 116.3}
{"angle": "C7-C8-S9", "value_degrees": 116.0}
{"angle": "C8-S9-C10", "value_degrees": 98.9}
{"angle": "S9-C10-C11", "value_degrees": 115.9}
{"angle": "C10-C11-C12", "value_degrees": 115.6}

**COC[C@@H]1N[C@H]1CF**

{"bond": "C1-O2", "length_angstrom": 1.410}
{"bond": "O2-C3", "length_angstrom": 1.408}
{"bond": "C3-C4", "length_angstrom": 1.502}
{"bond": "C4-N5", "length_angstrom": 1.467}
{"bond": "N5-C6", "length_angstrom": 1.476}
{"bond": "C6-C7", "length_angstrom": 1.492}
{"bond": "C7-F8", "length_angstrom": 1.390}
{"bond": "C6-C4", "length_angstrom": 1.472}

{"angle": "C1-O2-C3", "value_degrees": 111.8}
{"angle": "O2-C3-C4", "value_degrees": 109.1}
{"angle": "C3-C4-N5", "value_degrees": 119.4}
{"angle": "C3-C4-C6", "value_degrees": 120.8}
{"angle": "N5-C4-C6", "value_degrees": 60.3}
{"angle": "C4-N5-C6", "value_degrees": 60.1}
{"angle": "N5-C6-C7", "value_degrees": 113.7}
{"angle": "N5-C6-C4", "value_degrees": 59.7}
{"angle": "C7-C6-C4", "value_degrees": 120.3}
{"angle": "C6-C7-F8", "value_degrees": 109.9}

**COC(=O)n1cnc([Si](C)(C)C)n1**

{"bond": "C1-O2", "length_angstrom": 1.436}
{"bond": "O2-C3", "length_angstrom": 1.319}
{"bond": "C3=O4", "length_angstrom": 1.201}
{"bond": "C3-N5", "length_angstrom": 1.405}
{"bond": "N5:C6", "length_angstrom": 1.360}
{"bond": "C6:N7", "length_angstrom": 1.304}
{"bond": "N7:C8", "length_angstrom": 1.390}
{"bond": "C8-Si9", "length_angstrom": 1.881}
{"bond": "Si9-C10", "length_angstrom": 1.863}
{"bond": "Si9-C11", "length_angstrom": 1.860}
{"bond": "Si9-C12", "length_angstrom": 1.863}
{"bond": "C8:N13", "length_angstrom": 1.321}
{"bond": "N13:N5", "length_angstrom": 1.364}

{"angle": "C1-O2-C3", "value_degrees": 113.6}
{"angle": "O2-C3-O4", "value_degrees": 127.0}
{"angle": "O2-C3-N5", "value_degrees": 111.3}
{"angle": "O4-C3-N5", "value_degrees": 121.7}
{"angle": "C3-N5-C6", "value_degrees": 125.4}
{"angle": "C3-N5-N13", "value_degrees": 125.0}
{"angle": "C6-N5-N13", "value_degrees": 109.6}
{"angle": "N5-C6-N7", "value_degrees": 110.2}
{"angle": "C6-N7-C8", "value_degrees": 103.5}
{"angle": "N7-C8-Si9", "value_degrees": 122.5}
{"angle": "N7-C8-N13", "value_degrees": 113.7}
{"angle": "Si9-C8-N13", "value_degrees": 123.8}
{"angle": "C8-Si9-C10", "value_degrees": 107.3}
{"angle": "C8-Si9-C11", "value_degrees": 108.1}

**C[C@@H](O)CCN**

{"bond": "C1-C2", "length_angstrom": 1.512}
{"bond": "C2-O3", "length_angstrom": 1.418}
{"bond": "C2-C4", "length_angstrom": 1.524}
{"bond": "C4-C5", "length_angstrom": 1.522}
{"bond": "C5-N6", "length_angstrom": 1.470}

{"angle": "C1-C2-O3", "value_degrees": 107.1}
{"angle": "C1-C2-C4", "value_degrees": 111.8}
{"angle": "O3-C2-C4", "value_degrees": 111.7}
{"angle": "C2-C4-C5", "value_degrees": 113.8}
{"angle": "C4-C5-N6", "value_degrees": 110.8}